Reaction thermochemistry (calculated, gas phase, 298.15 K, from a machine-learned potential, ±3 kJ/mol):

reaction	reaction enthalpy (kJ/mol)	Gibbs energy of reaction (kJ/mol)
OCc1ccccn1 + O[N+](=O)[O-] = O=[N+]([O-])c1cccc(CO)n1 + O	-117.6	-112.4
OCc1cccnc1 + ClCl = OCc1cncc(Cl)c1 + Cl	-119.1	-117.0
Oc1ccccn1 + O[N+](=O)[O-] = O=[N+]([O-])c1ccnc(O)c1 + O	-115.8	-110.5
Oc1cccnc1 + O[N+](=O)[O-] = O=[N+]([O-])c1ccc(O)cn1 + O	-121.6	-116.3
Oc1cccnc1Br + Cl = Oc1cccnc1Cl + Br	3.9	3.8
Oc1cccnc1Cl + O[N+](=O)[O-] = O=[N+]([O-])c1ccnc(Cl)c1O + O	-109.3	-102.2
Oc1ncccc1S + O[N+](=O)[O-] = O=[N+]([O-])c1cnc(O)c(S)c1 + O	-118.8	-113.1
Sc1ccccn1 + O[N+](=O)[O-] = O=[N+]([O-])c1ccnc(S)c1 + O	-115.5	-109.9